Geometry and vibrations (computed, gas phase, Å, at the energy minimum)

**CC1(C)CS[C@@H]2SCC[C@]21S(N)(=O)=O, C8H15NO2S3**

29
CC1(C)CS[C@@H]2SCC[C@]21S(N)(=O)=O
H -2.6100 -0.5462 0.4977
H -0.1886 3.1993 -0.0988
H -0.0907 -1.0149 -2.1338
H -1.4100 0.7929 2.2210
H -1.8270 -1.9864 -0.1651
C 0.6910 -0.6515 -1.4721
H 1.2846 -1.4951 -1.1216
H 1.4373 -1.6709 1.5794
C -1.8616 -1.3052 0.6866
C 1.6039 0.3364 -2.2133
H 2.3951 -0.1728 -2.7563
S 0.8271 1.5787 1.8372
H 0.4433 -2.6588 0.4975
C 0.4165 -1.9301 1.3065
C 0.1397 0.0786 -0.2502
H -0.0293 -2.4212 2.1709
H 0.4003 2.8198 -1.6099
C -0.4665 -0.7239 0.9417
H 1.0307 0.9398 -2.9139
N -0.4165 2.8236 -1.0129
O -1.4745 0.9180 -2.1611
S -1.1088 1.3595 -0.8520
C -0.4587 0.2797 2.1310
O -2.1054 1.5506 0.1528
C 1.3898 0.6969 0.3644
H 2.0036 -0.1257 0.7150
S 2.3789 1.4497 -0.9587
H -0.2258 -0.2354 3.0609
H -2.1686 -1.8855 1.5572

Harmonic vibrations (cm^-1): 53, 110, 132, 163, 181, 191, 215, 234, 260, 268, 278, 290, 324, 331, 347, 392, 402, 436, 470, 477, 505, 519, 550, 575, 611, 673, 724, 747, 756, 811, 858, 870, 896, 906, 927, 962, 972, 983, 1021, 1032, 1068, 1102, 1126, 1137, 1166, 1188, 1212, 1220, 1245, 1255, 1266, 1290, 1297, 1306, 1342, 1394, 1410, 1429, 1480, 1483, 1492, 1503, 1506, 1517, 1533, 1612, 3039, 3045, 3072, 3080, 3080, 3102, 3109, 3119, 3134, 3135, 3145, 3159, 3187, 3494, 3596
Zero-point energy: 148.0 kcal/mol
Entropy at 298.15 K (vibrations below 60 cm^-1 counted as 60): 486.1 J/(mol K)
Rotational constants (GHz): 0.643, 0.571, 0.495

**CC1(C)CSC[C@@H](Cl)[C@H](NN)N1CCl, C8H17Cl2N3S**

31
CC1(C)CSC[C@@H](Cl)[C@H](NN)N1CCl
H -1.4300 -1.2101 2.3402
N 1.2578 -1.6463 -1.3887
H -1.0439 -1.8565 -1.3162
H -1.9715 -1.6792 0.2092
C -1.5734 -0.1686 2.0509
C -1.3728 -1.1801 -0.5381
H -2.5246 -0.0673 1.5300
H 1.7204 0.7127 1.5845
C 0.0399 1.9453 -1.7483
N -0.2809 -0.5018 -0.0099
H -1.6259 0.4273 2.9603
S 0.5199 2.6563 -0.1625
H -0.6994 2.3723 1.8193
H 1.1357 -2.4197 0.4225
H -1.6665 1.9089 0.4183
N 1.8647 -2.3929 -0.2860
H -1.0435 1.8496 -1.7518
H 0.0495 0.0938 -2.8357
H 1.1218 -0.8217 2.2301
H 1.9167 -3.3491 -0.6220
H 2.0237 -1.4820 -2.0328
C 0.6568 0.5939 -2.0818
Cl 2.2658 0.8526 -2.8544
C 0.8689 0.2220 2.0492
H 0.3192 2.6622 -2.5170
H 1.6714 0.0983 -0.2745
Cl -2.6880 -0.1346 -1.4130
C -0.6852 1.8108 0.8837
C 0.8779 -0.3353 -0.8825
H 0.6975 0.7071 3.0099
C -0.4022 0.3320 1.2071

Harmonic vibrations (cm^-1): 53, 78, 92, 112, 118, 139, 155, 200, 203, 227, 252, 261, 279, 319, 335, 349, 366, 387, 416, 431, 476, 487, 522, 549, 569, 614, 688, 717, 753, 788, 833, 894, 921, 928, 954, 961, 983, 991, 1023, 1039, 1061, 1110, 1136, 1150, 1181, 1195, 1208, 1237, 1249, 1265, 1271, 1286, 1310, 1321, 1322, 1338, 1364, 1379, 1404, 1422, 1443, 1452, 1462, 1488, 1496, 1505, 1514, 1522, 1534, 1650, 3038, 3045, 3049, 3081, 3088, 3098, 3106, 3118, 3122, 3129, 3140, 3141, 3142, 3219, 3446, 3505, 3532
Zero-point energy: 164.0 kcal/mol
Entropy at 298.15 K (vibrations below 60 cm^-1 counted as 60): 519.2 J/(mol K)
Rotational constants (GHz): 0.545, 0.418, 0.394

**CC1(C)CSCC[C@@H]1NC=O, C8H15NOS**

26
CC1(C)CSCC[C@@H]1NC=O
C -0.4236 0.7472 0.1173
H -0.9620 0.6582 2.2192
H -0.2871 2.6996 -0.7974
H 1.3742 -0.3146 0.5897
H -2.3691 -0.1914 0.2983
H 1.5757 -0.7116 -3.1408
H -2.4087 1.4444 -0.3423
H 0.5473 1.5097 1.9079
C 0.3434 -1.8984 2.2094
C 1.4064 -0.2383 -2.1751
H 2.3792 0.0249 -1.7546
C 0.4093 -0.5539 0.1368
H -0.9642 -2.0893 0.6757
S 0.4802 1.2738 -2.5040
H 1.2711 1.9976 -0.3707
C -0.4594 1.3339 1.5285
O 1.3098 -1.3760 2.7261
C 0.2838 1.7703 -0.7809
N -0.1783 -1.5581 1.0069
H -1.0014 2.2806 1.5262
H -0.2126 -2.7176 2.6885
C 0.6598 -1.1733 -1.2371
H -0.2862 -1.4693 -1.6964
H 1.2499 -2.0806 -1.0889
H -1.8856 0.1259 -1.3806
C -1.8521 0.5063 -0.3616

Harmonic vibrations (cm^-1): 45, 76, 156, 178, 194, 214, 259, 266, 282, 304, 325, 347, 384, 421, 474, 514, 534, 558, 682, 724, 771, 800, 835, 881, 930, 956, 963, 1007, 1013, 1032, 1040, 1076, 1098, 1145, 1161, 1203, 1225, 1242, 1251, 1300, 1315, 1328, 1337, 1383, 1394, 1404, 1422, 1423, 1462, 1474, 1485, 1490, 1500, 1513, 1518, 1541, 1761, 2988, 3027, 3030, 3032, 3036, 3039, 3058, 3081, 3092, 3101, 3110, 3110, 3120, 3127, 3638
Zero-point energy: 141.8 kcal/mol
Entropy at 298.15 K (vibrations below 60 cm^-1 counted as 60): 440.9 J/(mol K)
Rotational constants (GHz): 1.602, 0.676, 0.581

**CC1(C)SC[C@@H]2CCC[C@@H]([Si](C)(C)C)C[C@@H]21, C14H28SSi**

44
CC1(C)SC[C@@H]2CCC[C@@H]([Si](C)(C)C)C[C@@H]21
C 1.1936 -1.0170 2.9390
H -0.1369 3.5256 0.0797
H -4.0462 -0.4920 0.0639
H -0.1710 -1.1292 -2.8273
S 3.3902 -1.2367 1.3060
H 1.4870 -0.0081 3.2277
C 1.0442 -0.2897 0.4761
C -1.1214 0.8653 -0.3575
H -2.2511 1.0894 -3.5087
Si -2.0923 -0.3203 -1.4614
H -3.5573 1.4626 -2.3842
H 0.1160 -1.1066 3.0824
H 1.0081 2.2201 1.6645
H -3.9921 -1.8527 -1.0546
H -0.5184 -2.2502 -1.5096
H -0.3972 0.7532 1.6883
C 0.5687 2.8294 -0.3800
H 1.4342 -3.0106 0.1313
H 1.5514 -3.4688 1.8358
C -3.3795 -1.2027 -0.4275
C -0.2056 1.7799 -1.1780
C 1.5757 -1.3329 1.4928
H -1.5467 -2.2237 -2.9390
H -0.8049 2.3021 -1.9276
H 1.0393 -0.8009 -0.4893
C 2.0701 0.8883 0.3577
H 0.5061 1.1703 -1.7431
C 1.1254 -2.7440 1.1416
C -0.3933 0.1318 0.7922
H 0.0382 -2.8210 1.2075
H 1.6875 -1.7184 3.6094
C 3.2913 0.5613 1.2246
C 1.5105 2.2668 0.6969
H 2.4183 0.9097 -0.6773
H 1.1590 3.4141 -1.0897
C -2.9598 0.6518 -2.8046
H -2.9275 -1.8254 0.3458
H -1.8917 1.5008 0.1012
C -0.9739 -1.5954 -2.2540
H -3.6312 0.0045 -3.3714
H -0.9598 -0.7638 1.0651
H 2.3450 2.9591 0.8310
H 3.1861 0.9731 2.2296
H 4.2118 0.9509 0.7946

Harmonic vibrations (cm^-1): 24, 34, 69, 114, 139, 140, 149, 165, 181, 190, 196, 209, 214, 231, 238, 251, 254, 287, 299, 314, 333, 348, 362, 384, 404, 449, 460, 531, 542, 599, 616, 670, 675, 688, 697, 699, 750, 763, 769, 776, 808, 844, 853, 859, 863, 879, 923, 925, 955, 969, 974, 1003, 1013, 1033, 1035, 1074, 1095, 1128, 1149, 1153, 1158, 1160, 1195, 1225, 1239, 1244, 1256, 1271, 1286, 1288, 1294, 1305, 1319, 1324, 1340, 1362, 1369, 1385, 1387, 1388, 1399, 1402, 1420, 1459, 1460, 1461, 1471, 1472, 1478, 1481, 1487, 1489, 1493, 1498, 1502, 1509, 1512, 1530, 2974, 3018, 3021, 3022, 3024, 3025, 3025, 3026, 3030, 3035, 3036, 3046, 3051, 3055, 3064, 3071, 3085, 3098, 3103, 3105, 3107, 3107, 3108, 3110, 3111, 3115, 3116, 3123
Zero-point energy: 247.1 kcal/mol
Entropy at 298.15 K (vibrations below 60 cm^-1 counted as 60): 584.6 J/(mol K)
Rotational constants (GHz): 0.669, 0.293, 0.241

**CC1(C)SC[C@@H]2CCC[C@@H]([Si](C)(C)C)C[C@H]21, C14H28SSi**

44
CC1(C)SC[C@@H]2CCC[C@@H]([Si](C)(C)C)C[C@H]21
H -2.8177 2.3565 0.5439
Si -2.7136 -0.0638 -0.0283
C 3.6338 0.6377 0.6706
H -3.8945 1.9677 -0.7950
H 2.9770 -2.8915 -1.9748
C 1.5245 -0.4250 0.0170
H -3.9261 -1.6614 1.4354
H -0.2160 2.3867 2.5562
C 2.2791 -2.4977 -1.2359
C -0.9972 -0.4265 0.6677
H 4.2312 1.5389 0.5472
H -0.1241 -0.2065 2.6442
H -3.9341 -0.0476 2.1450
H 1.2692 -2.7511 -1.5665
H -2.2687 -0.6819 -2.3986
C 0.0649 -0.2997 -0.4334
H 2.0289 2.5123 1.8522
H -0.3084 2.2122 0.8206
C -0.7126 0.3934 1.9443
C -2.9549 -1.0181 -1.6201
H -1.6550 0.5941 2.4610
H 3.8077 0.2415 1.6713
H -2.7879 -2.0860 -1.4666
H -5.0144 -0.4252 0.8082
H 2.2560 0.7568 -2.4007
C 0.0317 1.7146 1.7323
H 1.8286 0.9335 2.5819
C 2.1847 -0.3279 -2.4605
H 1.5844 -1.1312 0.8553
C -4.0131 -0.5981 1.2068
H -1.0262 -1.4837 0.9618
H -2.1643 2.1284 -1.0795
C 2.1435 0.9021 0.4624
S 4.1398 -0.6076 -0.5512
H -0.1460 -1.0760 -1.1719
H 2.4732 -2.9907 -0.2849
C 2.4278 -0.9876 -1.1027
H -0.0465 0.6504 -0.9677
H 1.2027 -0.5930 -2.8563
H 2.9381 -0.6686 -3.1696
H -3.9710 -0.8931 -1.9978
C 1.5487 1.5400 1.7141
H 2.0265 1.6061 -0.3685
C -2.9097 1.7666 -0.3693

Harmonic vibrations (cm^-1): 34, 45, 58, 80, 108, 126, 141, 152, 171, 173, 190, 198, 209, 217, 244, 254, 264, 284, 295, 305, 326, 332, 351, 380, 413, 431, 472, 513, 535, 553, 603, 658, 675, 694, 697, 703, 759, 761, 767, 788, 836, 849, 857, 862, 871, 887, 904, 922, 953, 969, 992, 1022, 1030, 1035, 1063, 1075, 1088, 1123, 1127, 1147, 1162, 1170, 1191, 1231, 1238, 1255, 1263, 1275, 1286, 1288, 1294, 1298, 1320, 1331, 1339, 1358, 1369, 1386, 1391, 1397, 1400, 1408, 1423, 1459, 1460, 1461, 1470, 1471, 1477, 1481, 1484, 1488, 1496, 1499, 1504, 1507, 1509, 1514, 2983, 2990, 3006, 3008, 3015, 3018, 3023, 3024, 3025, 3026, 3029, 3033, 3047, 3051, 3060, 3064, 3074, 3096, 3104, 3104, 3107, 3107, 3108, 3109, 3110, 3111, 3122, 3124
Zero-point energy: 246.7 kcal/mol
Entropy at 298.15 K (vibrations below 60 cm^-1 counted as 60): 596.5 J/(mol K)
Rotational constants (GHz): 0.745, 0.256, 0.217

**CC1(C)SC[C@@H]2CCC[C@H]([Si](C)(C)C)C[C@H]21, C14H28SSi**

44
CC1(C)SC[C@@H]2CCC[C@H]([Si](C)(C)C)C[C@H]21
C 0.8122 0.3586 0.3975
H -0.4587 -2.6429 -0.2222
H -3.3060 -2.0080 2.1939
C 2.3488 2.6001 -1.0400
C -0.4284 0.6150 -0.4766
H -3.3290 -0.2429 -2.3573
H 0.1931 -0.3917 3.1188
H 1.7005 -0.0743 -2.7945
H -2.0625 1.3590 2.0340
H -1.6660 -0.3950 -2.9576
H -2.2196 0.1227 3.2654
H -1.1207 -3.1849 -1.7572
C 0.7458 1.1396 1.7225
Si 2.3850 0.7943 -0.5524
C -2.4727 -0.9112 -2.4320
C 2.5136 -0.2632 -2.0923
H 1.7427 1.2007 2.1675
H 2.2771 3.2480 -0.1649
C -2.0082 -1.3529 -1.0501
C -3.2130 -1.3136 1.3613
H 0.4535 2.1702 1.4943
H -0.6384 1.6863 -0.4239
H 4.8015 0.6172 -0.0624
C -0.8216 -2.3036 -1.1906
H -1.0939 -1.4440 1.4648
H -2.5604 0.5385 -0.2756
C -1.6457 0.4070 2.3796
H -0.1411 1.2374 3.6659
H 1.4999 2.8199 -1.6895
C -1.8394 -0.6596 1.3045
H 3.9301 1.1208 1.3809
H 0.8938 -0.7130 0.6216
H -0.0004 -1.8207 -1.7246
H 3.4504 -0.0589 -2.6141
C -0.1883 0.5812 2.7934
S -3.4003 -2.2216 -0.2044
H -3.9934 -0.5561 1.4455
H -0.1987 0.4238 -1.5285
H 2.5005 -1.3256 -1.8423
H -2.7619 -1.7716 -3.0353
H 3.8947 -0.5678 0.8737
H 3.2575 2.8721 -1.5796
C -1.7198 -0.1513 -0.1302
C 3.8872 0.4623 0.5131

Harmonic vibrations (cm^-1): 28, 55, 66, 88, 116, 140, 154, 163, 168, 173, 180, 200, 214, 223, 241, 262, 271, 273, 291, 308, 318, 328, 348, 368, 422, 428, 452, 492, 530, 574, 627, 659, 676, 694, 695, 723, 754, 762, 779, 794, 816, 837, 856, 860, 877, 883, 900, 923, 949, 954, 980, 1012, 1025, 1046, 1059, 1080, 1107, 1122, 1130, 1144, 1158, 1169, 1182, 1228, 1242, 1251, 1258, 1279, 1286, 1287, 1294, 1305, 1322, 1333, 1343, 1355, 1375, 1388, 1394, 1397, 1405, 1409, 1422, 1459, 1460, 1461, 1470, 1473, 1477, 1483, 1484, 1488, 1491, 1495, 1495, 1501, 1505, 1512, 2988, 2995, 3007, 3010, 3012, 3022, 3024, 3024, 3025, 3026, 3030, 3033, 3047, 3051, 3055, 3057, 3064, 3096, 3103, 3105, 3106, 3107, 3108, 3108, 3112, 3113, 3121, 3124
Zero-point energy: 246.8 kcal/mol
Entropy at 298.15 K (vibrations below 60 cm^-1 counted as 60): 592.7 J/(mol K)
Rotational constants (GHz): 0.681, 0.281, 0.228